Calculated conformers of FC(F)(F)O/C=C/C=C\S (isolated molecules, atoms numbered as in the SMILES, hydrogens last, machine-learned potential, ±0.1 kcal/mol)

conformer,shape,relative energy (kcal/mol)
1,F1-C2-O5-C6 60°; C2-O5-C6-C7 180°; C6-C7-C8-C9 -180°; C8-C9-S10-H15 180°,0.00
2,F1-C2-O5-C6 61°; C2-O5-C6-C7 177°; C6-C7-C8-C9 -175°; C8-C9-S10-H15 8°,0.62
3,F1-C2-O5-C6 61°; C2-O5-C6-C7 0°; C6-C7-C8-C9 180°; C8-C9-S10-H15 -179°,1.25
4,F1-C2-O5-C6 61°; C2-O5-C6-C7 1°; C6-C7-C8-C9 -174°; C8-C9-S10-H15 12°,1.82
5,F1-C2-O5-C6 -179°; C2-O5-C6-C7 -174°; C6-C7-C8-C9 27°; C8-C9-S10-H15 164°,2.18